Bond lengths and angles of C#C/C(=C\Cc1cnncn1)C(C)=O, computed (gas phase, atoms numbered as in the SMILES, hydrogens last):

bond: length (Å)
C1#C2: 1.208
C2-C3: 1.429
C3=C4: 1.345
C4-C5: 1.496
C5-C6: 1.504
C6:C7: 1.402
C7:N8: 1.323
N8:N9: 1.337
N9:C10: 1.325
C10:N11: 1.341
C3-C12: 1.510
C12-C13: 1.501
C12=O14: 1.211
N11:C6: 1.322

angle: value (degrees)
C1-C2-C3: 179.1
C2-C3-C4: 122.2
C2-C3-C12: 119.2
C4-C3-C12: 118.6
C3-C4-C5: 124.8
C4-C5-C6: 109.7
C5-C6-C7: 121.3
C5-C6-N11: 119.0
C7-C6-N11: 119.7
C6-C7-N8: 122.3
C7-N8-N9: 118.2
N8-N9-C10: 117.8
N9-C10-N11: 127.3
C10-N11-C6: 114.8